Enthalpies of isomers, calculated (gas phase, 298.15 K, machine-learned potential, ±1.3 kJ/mol):

C7H13FO:

isomer	relative enthalpy (kJ/mol)
CC(C)(C)C(=O)CCF	0
CC(=O)CCCCCF	5
CC(C)[C@H](C=O)CCF	27
CC(C)C[C@H](C=O)CF	34
CC(C)C/C(O)=C/CF	43
CC(C)(C)C/C(O)=C/F	46
CC(C)(C)[C@H](O)/C=C/F	61
O[C@H](CF)CC1CCC1	91

C6H9F3O2:

isomer	relative enthalpy (kJ/mol)
CC/C=C\OCOC(F)(F)F	0
CC/C=C/OCOC(F)(F)F	1